Computed bond dissociation enthalpies (gas phase, 298.15 K, machine-learned potential, ±2 kJ/mol)

CC(=O)NCNC(=O)CC(C)(C)C:

bond: radicals formed | bond dissociation enthalpy (kJ/mol)
C-C: [CH2]C(=O)NCNC(C)=O + tert-butyl radical (C[C](C)C) | 350
C-C: C[C](C)CC(=O)NCNC(C)=O + methyl radical ([CH3]) | 367
C-C: methyl radical ([CH3]) + CC(C)(C)CC(=O)NCN[C]=O | 375
C-C: CC(=O)NCN[C]=O + [CH2]C(C)(C)C | 376
C-H: CC(=O)N[CH]NC(=O)CC(C)(C)C + hydrogen atom ([H]) | 392
C-N: CC([NH])=O + [CH2]NC(=O)CC(C)(C)C | 394
C-N: [CH2]NC(C)=O + CC(C)(C)CC([NH])=O | 396
C-H: CC(=O)NCNC(=O)[CH]C(C)(C)C + hydrogen atom ([H]) | 400
C-H: [CH2]C(=O)NCNC(=O)CC(C)(C)C + hydrogen atom ([H]) | 411
C-N: CC(=O)NC[NH] + CC(C)(C)C[C]=O | 416
C-N: acetyl radical (C[C]=O) + CC(C)(C)CC(=O)NC[NH] | 417
C-H: [CH2]C(C)(C)CC(=O)NCNC(C)=O + hydrogen atom ([H]) | 429
N-H: CC(=O)NC[N]C(=O)CC(C)(C)C + hydrogen atom ([H]) | 460
N-H: CC(=O)[N]CNC(=O)CC(C)(C)C + hydrogen atom ([H]) | 461

CC(=O)C1=CCCC1Br:

C-Br: CC(=O)C1=CCC[CH]1 + bromine atom ([Br]) | 246
C-H: CC(=O)C1=C[CH]CC1Br + hydrogen atom ([H]) | 343
C-C: methyl radical ([CH3]) + O=[C]C1=CCCC1Br | 359
C-H: CC(=O)C1=CCC[C]1Br + hydrogen atom ([H]) | 376
C-H: CC(=O)C1=CC[CH]C1Br + hydrogen atom ([H]) | 399
C-H: [CH2]C(=O)C1=CCCC1Br + hydrogen atom ([H]) | 404
C-C: acetyl radical (C[C]=O) + BrC1[C]=CCC1 | 425
C-H: CC(=O)C1=[C]CCC1Br + hydrogen atom ([H]) | 476